Bonds broken and formed (computed, isolated molecules, 298.15 K, bond dissociation enthalpies in kcal/mol, ±0.6 kcal/mol):

C#CCC(=O)Nc1cccc(C=C)c1 + OO (hydrogen peroxide) -> C=CO (vinyl alcohol) + C#CCC(=O)Nc1cccc(O)c1; broken C-C in C#CCC(=O)Nc1cccc(C=C)c1 116.1, O-O in OO (hydrogen peroxide) 50.1; formed C-O in C=CO (vinyl alcohol) 109.7, C-O in C#CCC(=O)Nc1cccc(O)c1 112.3; ΔH 166.2 - 222.0 = -55.8 kcal/mol

C#CCC(=O)Nc1cccc(CO)c1 + C (methane) -> Cc1cccc(CO)c1 + C#CCC(N)=O; broken C-N in C#CCC(=O)Nc1cccc(CO)c1 113.2, C-H in C (methane) 104.7; formed C-C in Cc1cccc(CO)c1 103.1, N-H in C#CCC(N)=O 114.6; ΔH 217.9 - 217.7 = 0.2 kcal/mol